Calculated reaction energies (gas phase, 298.15 K, ±3 kJ/mol):

reaction,heat of reaction (kJ/mol),ΔG (kJ/mol)
c1nnnc2n[nH]nc12 + O[N+](=O)[O-] (nitric acid) -> O=[N+]([O-])c1nnnc2n[nH]nc12 + O (water),-83,-78
c1nnnc2n[nH]nc12 + ClCl (chlorine) -> Clc1nnnc2n[nH]nc12 + Cl (hydrogen chloride),-120,-118
c1nnnc2nn[nH]c12 + O[N+](=O)[O-] (nitric acid) -> O=[N+]([O-])c1nnnc2nn[nH]c12 + O (water),-104,-98
c1nnnc2nn[nH]c12 + ClCl (chlorine) -> Clc1nnnc2nn[nH]c12 + Cl (hydrogen chloride),-122,-121